Calculated conformers of CC(=O)Oc1ccc(-c2ccccc2)o1 (isolated molecules, atoms numbered as in the SMILES, hydrogens last, from a machine-learned potential, ±0.4 kJ/mol)

conformer	shape	ΔE (kJ/mol)
1	C1-C2-O4-C5 180°; C2-O4-C5-C6 1°; C7-C8-C9-C10 0°	0.00
2	C1-C2-O4-C5 177°; C2-O4-C5-C6 107°; C7-C8-C9-C10 7°	2.15
3	C1-C2-O4-C5 -2°; C2-O4-C5-C6 107°; C7-C8-C9-C10 -177°	13.13